Tautomers (calculated, isolated molecules, 298.15 K, machine-learned potential, ±0.5 kcal/mol):

tautomer A	tautomer B	ΔH (A to B) (kcal/mol)	ΔG (A to B) (kcal/mol)
N#CC=NOC(O)=CC1CC1	N#CC=NOC(=O)CC1CC1	-20.8	-20.5
N#CCC=NOC(=O)C=C(O)O	N#CCC=NOC(=O)CC(=O)O	-7.7	-8.3
N#CCC=NOC(O)=CC(=O)O	N#CCC=NOC(=O)CC(=O)O	-6.5	-7.3
N#CCC=NOC(O)=CC(=N)O	N#CCC=NOC(=O)CC(N)=O	-21.3	-22.5
N#CCC=NOC(=O)CC(=N)O	N#CCC=NOC(=O)CC(N)=O	-13.1	-13.1
N#CCC=NOC(O)=CC(N)=O	N#CCC=NOC(=O)CC(N)=O	-7.4	-7.7
N#CCC=NOC(=O)C=C(N)O	N#CCC=NOC(=O)CC(N)=O	-6.2	-7.1